Vibrations (computed, isolated molecules, harmonic):

C=C/C=C(\C(=O)COC)c1ccccc1, C13H14O2

Frequencies (harmonic, cm-1): 18, 41, 49, 78, 87, 110, 144, 157, 172, 224, 248, 288, 323, 335, 358, 413, 426, 468, 515, 552, 626, 661, 666, 710, 718, 739, 786, 860, 922, 932, 932, 944, 978, 989, 1005, 1012, 1018, 1020, 1025, 1052, 1100, 1162, 1173, 1187, 1195, 1201, 1211, 1235, 1256, 1286, 1308, 1324, 1352, 1371, 1394, 1454, 1475, 1481, 1496, 1501, 1515, 1531, 1620, 1630, 1651, 1676, 1746, 2985, 2998, 3053, 3059, 3140, 3145, 3146, 3168, 3181, 3190, 3198, 3204, 3208, 3245
Zero-point energy: 6.450 eV
Entropy at 298.15 K (vibrations below 60 cm^-1 counted as 60): 513.9 J/(mol K)
Rotational constants (GHz): 0.762, 0.458, 0.361

CS(=O)(=O)CC[C@@H](Cl)CC(=O)O, C6H11ClO4S

Frequencies (harmonic, cm-1): 36, 38, 59, 85, 103, 142, 191, 202, 222, 246, 314, 327, 372, 412, 414, 485, 495, 552, 560, 657, 688, 698, 759, 780, 834, 868, 939, 958, 978, 988, 994, 1060, 1121, 1168, 1172, 1192, 1227, 1254, 1276, 1318, 1338, 1354, 1361, 1380, 1396, 1438, 1460, 1463, 1466, 1485, 1493, 1802, 3062, 3070, 3075, 3077, 3119, 3132, 3138, 3145, 3168, 3176, 3761
Zero-point energy: 4.869 eV
Entropy at 298.15 K (vibrations below 60 cm^-1 counted as 60): 485.7 J/(mol K)
Rotational constants (GHz): 1.189, 0.419, 0.359

CS(=O)(=O)[C@@H]1C[C@@H]2CC[C@@]2(C(=O)Nc2cccnc2)CS1, C14H18N2O3S2

Frequencies (harmonic, cm-1): 21, 39, 47, 50, 68, 93, 133, 160, 175, 192, 209, 217, 233, 254, 266, 290, 320, 335, 347, 364, 366, 413, 414, 441, 486, 514, 520, 523, 567, 607, 635, 664, 676, 680, 710, 722, 758, 767, 792, 802, 820, 836, 868, 906, 915, 936, 943, 955, 965, 972, 977, 1003, 1016, 1035, 1039, 1045, 1065, 1097, 1123, 1136, 1152, 1169, 1177, 1193, 1205, 1208, 1224, 1228, 1254, 1260, 1269, 1271, 1289, 1301, 1321, 1340, 1353, 1355, 1370, 1377, 1438, 1445, 1458, 1461, 1473, 1481, 1501, 1507, 1520, 1582, 1635, 1640, 1722, 2986, 3055, 3060, 3061, 3070, 3072, 3086, 3115, 3115, 3149, 3165, 3166, 3173, 3177, 3180, 3203, 3260, 3488
Zero-point energy: 8.510 eV
Entropy at 298.15 K (vibrations below 60 cm^-1 counted as 60): 594.0 J/(mol K)
Rotational constants (GHz): 0.337, 0.234, 0.162

CS(=O)(=O)[C@@H]1C[C@H]2CC[C@@]2(C(=O)Nc2cccnc2)CS1, C14H18N2O3S2

Frequencies (harmonic, cm-1): 22, 30, 42, 70, 75, 96, 113, 120, 168, 187, 197, 227, 241, 244, 269, 291, 300, 325, 349, 362, 368, 403, 414, 421, 467, 506, 519, 555, 591, 626, 641, 686, 705, 718, 723, 728, 755, 770, 783, 805, 821, 825, 858, 888, 909, 940, 954, 966, 970, 971, 978, 998, 1005, 1020, 1039, 1061, 1063, 1084, 1115, 1136, 1138, 1170, 1174, 1201, 1208, 1219, 1226, 1247, 1255, 1261, 1264, 1279, 1284, 1305, 1320, 1345, 1348, 1352, 1362, 1370, 1399, 1445, 1458, 1464, 1470, 1485, 1496, 1506, 1521, 1590, 1636, 1647, 1728, 3040, 3060, 3060, 3068, 3071, 3075, 3088, 3113, 3115, 3127, 3148, 3166, 3167, 3176, 3178, 3203, 3255, 3516
Zero-point energy: 8.512 eV
Entropy at 298.15 K (vibrations below 60 cm^-1 counted as 60): 596.1 J/(mol K)
Rotational constants (GHz): 0.373, 0.220, 0.164